## Reaction enthalpies from bond strengths (computed, gas phase, 298.15 K, bond dissociation enthalpies in kJ/mol, ±3 kJ/mol)

C#Cc1cccc(C(=O)CC2CC2)c1 + OO -> C#Cc1cccc(O)c1 + O=C(O)CC1CC1
Broken: C-C in C#Cc1cccc(C(=O)CC2CC2)c1 408.8, O-O in OO 209.5
Formed: C-O in C#Cc1cccc(O)c1 466.7, C-O in O=C(O)CC1CC1 457.0
ΔH = 618.3 - 923.7 = -305.4 kJ/mol